# Computed conformers (isolated molecules, atoms numbered as in the SMILES, hydrogens last, from a machine-learned potential, ±0.1 kcal/mol)

## CC[C@H]1[C@@H](S(N)(=O)=O)C[C@@H](OC)CCN1C(F)(F)F

conformer	shape	relative energy (kcal/mol)
1	C1-C2-C3-C4 166°; C3-C4-S5-N6 -59°; C4-S5-N6-H27 125°; C9-C10-O11-C12 -68°; C14-N15-C16-F17 169°	0.00
2	C1-C2-C3-C4 166°; C3-C4-S5-N6 82°; C4-S5-N6-H27 116°; C9-C10-O11-C12 -65°; C14-N15-C16-F17 36°	0.72
3	C1-C2-C3-C4 163°; C3-C4-S5-N6 -58°; C4-S5-N6-H27 -64°; C9-C10-O11-C12 -65°; C14-N15-C16-F17 37°	1.19
4	C1-C2-C3-C4 167°; C3-C4-S5-N6 79°; C4-S5-N6-H27 111°; C9-C10-O11-C12 -156°; C14-N15-C16-F17 169°	1.29
5	C1-C2-C3-C4 168°; C3-C4-S5-N6 -165°; C4-S5-N6-H27 113°; C9-C10-O11-C12 73°; C14-N15-C16-F17 169°	2.10

## CC[C@H]1[C@H](O)[C@H](NN)SC[C@H]1SC

conformer	shape	relative energy (kcal/mol)
1	C1-C2-C3-C4 173°; C3-C4-O5-H21 -88°; C4-C6-N7-N8 172°; C6-N7-N8-H24 35°; C10-C11-S12-C13 -104°; C2 on C3 equatorial; O5 on C4 equatorial; N7 on C6 axial; S12 on C11 axial	0.00
2	C1-C2-C3-C4 89°; C3-C4-O5-H21 -86°; C4-C6-N7-N8 172°; C6-N7-N8-H24 35°; C10-C11-S12-C13 -65°; C2 on C3 equatorial; O5 on C4 equatorial; N7 on C6 axial; S12 on C11 axial	0.94
3	C1-C2-C3-C4 54°; C3-C4-O5-H21 -78°; C4-C6-N7-N8 176°; C6-N7-N8-H24 86°; C10-C11-S12-C13 -176°; C2 on C3 axial; O5 on C4 axial; N7 on C6 equatorial; S12 on C11 equatorial	0.97
4	C1-C2-C3-C4 -176°; C3-C4-O5-H21 68°; C4-C6-N7-N8 81°; C6-N7-N8-H24 36°; C10-C11-S12-C13 -75°; C2 on C3 equatorial; O5 on C4 equatorial; N7 on C6 axial; S12 on C11 axial	2.95
5	C1-C2-C3-C4 -40°; C3-C4-O5-H21 -91°; C4-C6-N7-N8 70°; C6-N7-N8-H24 82°; C10-C11-S12-C13 -57°; C2 on C3 equatorial; O5 on C4 equatorial; N7 on C6 axial; S12 on C11 axial	3.16

## CC[C@H]1[C@H](O)[C@H](NN)SC[C@@H]1SC

conformer	shape	relative energy (kcal/mol)
1	C1-C2-C3-C4 -56°; C3-C4-O5-H21 -88°; C4-C6-N7-N8 164°; C6-N7-N8-H24 -163°; C10-C11-S12-C13 139°; C2 on C3 equatorial; O5 on C4 equatorial; N7 on C6 axial; S12 on C11 equatorial	0.00
2	C1-C2-C3-C4 104°; C3-C4-O5-H21 -89°; C4-C6-N7-N8 69°; C6-N7-N8-H24 -158°; C10-C11-S12-C13 -69°; C2 on C3 equatorial; O5 on C4 equatorial; N7 on C6 axial; S12 on C11 equatorial	0.77
3	C1-C2-C3-C4 164°; C3-C4-O5-H21 -157°; C4-C6-N7-N8 -70°; C6-N7-N8-H24 167°; C10-C11-S12-C13 -65°	1.06
4	C1-C2-C3-C4 117°; C3-C4-O5-H21 54°; C4-C6-N7-N8 165°; C6-N7-N8-H24 -36°; C10-C11-S12-C13 74°; C2 on C3 equatorial; O5 on C4 equatorial; N7 on C6 axial; S12 on C11 equatorial	1.39
5	C1-C2-C3-C4 169°; C3-C4-O5-H21 -162°; C4-C6-N7-N8 -67°; C6-N7-N8-H24 165°; C10-C11-S12-C13 72°	1.77